**Geometry, calculated (isolated molecules, Å, at the energy minimum)**

19
C9H9F
H -1.354 2.104 0.437
F 0.240 0.606 -2.397
C -1.499 0.032 -0.332
C -2.362 0.182 0.886
H -3.359 -0.228 0.845
H 2.751 0.171 -2.128
H -0.048 -1.031 1.760
H -2.836 1.794 -0.580
H 2.389 -1.375 1.865
C 0.796 0.093 -1.284
H 3.811 -0.779 -0.074
C 0.569 -0.756 0.916
C 2.743 -0.626 -0.113
C 1.945 -0.956 0.974
C -2.054 1.384 0.039
C -0.040 -0.218 -0.216
H -1.966 -0.429 -1.191
C 2.164 -0.096 -1.262
H -1.890 0.127 1.855

Structure: Fc1ccccc1C1CC1